Relaxed molecules, calculated positions (Å). Atoms in the order of the SMILES, hydrogens last

31
C13H16O2
C 1.484 -0.736 2.420
C 2.421 -1.242 1.622
C 2.700 -0.746 0.233
C 4.099 -0.178 0.114
O 2.623 -1.811 -0.709
C 1.309 -2.321 -0.898
C 0.415 -1.352 -1.599
C -0.698 -0.897 -1.032
O -1.570 -0.091 -1.711
C -2.305 0.799 -0.969
C -1.872 1.302 0.252
C -2.673 2.221 0.929
C -3.877 2.644 0.387
C -4.289 2.145 -0.846
C -3.508 1.221 -1.526
H 1.331 -1.104 3.424
H 0.849 0.077 2.088
H 3.051 -2.057 1.962
H 1.964 0.025 -0.021
H 4.219 0.676 0.779
H 4.835 -0.936 0.379
H 4.283 0.138 -0.911
H 0.867 -2.614 0.059
H 1.447 -3.220 -1.497
H 0.689 -1.017 -2.592
H -1.008 -1.183 -0.032
H -0.921 1.000 0.663
H -2.339 2.613 1.880
H -4.491 3.360 0.916
H -5.223 2.471 -1.279
H -3.811 0.816 -2.480

SMILES: C=C[C@@H](C)OC/C=C/Oc1ccccc1


14
C3H9NSi
C 1.315 1.338 -1.717
C 0.287 0.984 -0.696
N -0.240 -0.169 -0.642
C -1.201 -0.415 0.417
Si -0.465 -1.628 1.654
H 0.980 2.189 -2.312
H 1.500 0.490 -2.370
H 2.246 1.631 -1.231
H -0.003 1.769 0.015
H -2.093 -0.870 -0.017
H -1.510 0.505 0.934
H 0.762 -1.046 2.233
H -1.440 -1.873 2.737
H -0.138 -2.904 0.995

SMILES: C/C=N/C[SiH3]


17
C3H9N3OS
C 1.683 -2.182 -0.781
O 0.293 -1.866 -0.777
N 0.109 -0.663 -1.491
C -0.586 0.320 -0.806
S -1.281 1.557 -1.670
N -0.577 0.205 0.522
C -1.198 1.193 1.406
N -0.502 2.442 1.537
H 1.775 -3.100 -0.207
H 2.038 -2.343 -1.798
H 2.260 -1.383 -0.317
H -0.298 -0.847 -2.399
H -0.212 -0.656 0.897
H -1.283 0.718 2.380
H -2.195 1.398 1.021
H 0.450 2.299 1.843
H -0.479 2.908 0.639

SMILES: CONC(=S)NCN


21
C5H11NO3S
C 1.940 1.540 -1.271
O 0.679 0.880 -1.331
C -0.222 1.122 -0.357
C -0.163 2.428 0.368
N -1.140 0.283 -0.085
C -1.072 -0.993 -0.750
S -0.108 -2.139 0.235
C -1.032 -2.246 1.735
O 1.156 -1.530 0.542
O -0.152 -3.411 -0.425
H 2.490 1.199 -2.140
H 1.829 2.622 -1.312
H 2.473 1.248 -0.368
H 0.757 2.507 0.946
H -1.012 2.484 1.038
H -0.193 3.261 -0.333
H -0.578 -1.000 -1.723
H -2.064 -1.432 -0.838
H -0.456 -2.891 2.395
H -1.130 -1.247 2.151
H -2.002 -2.685 1.522

SMILES: CO/C(C)=N\CS(C)(=O)=O


18
C5H7F3O3
O -0.738 -0.489 -1.598
C 0.231 -0.729 -0.654
C 1.225 0.406 -0.491
C 0.656 1.765 -0.173
C -0.543 2.019 0.622
O -0.580 2.130 -0.815
O -0.353 -0.959 0.659
C -0.674 -2.230 0.939
F -1.495 -2.776 0.047
F 0.408 -3.019 0.998
F -1.263 -2.255 2.125
H -0.990 0.445 -1.525
H 0.749 -1.642 -0.942
H 1.943 0.137 0.286
H 1.772 0.480 -1.432
H 1.391 2.561 -0.206
H -1.104 1.190 1.026
H -0.636 2.966 1.135

SMILES: O[C@@H](C[C@@H]1CO1)OC(F)(F)F


12
C5H2BrF3O
F -1.557 2.189 -0.069
C -1.246 1.168 -0.868
F -0.746 1.666 -2.000
F -2.376 0.534 -1.186
C -0.280 0.275 -0.176
C 0.291 0.329 1.048
C 1.138 -0.822 1.135
C 0.996 -1.464 -0.050
Br 1.753 -3.015 -0.708
O 0.137 -0.817 -0.872
H 0.130 1.088 1.791
H 1.760 -1.129 1.955

SMILES: FC(F)(F)c1ccc(Br)o1


9
C4H2ClFO
F -2.203 -0.016 1.244
C -1.053 -0.023 0.619
C 0.123 -0.617 0.894
C 0.986 -0.227 -0.192
C 0.237 0.556 -0.999
Cl 0.579 1.365 -2.444
O -1.032 0.698 -0.515
H 0.349 -1.240 1.738
H 2.014 -0.496 -0.345

SMILES: Fc1ccc(Cl)o1


22
C7H13BrO
O -2.189 -2.051 0.916
C -1.968 -0.648 0.940
C -0.521 -0.384 0.589
C -0.183 -0.882 -0.814
C 1.276 -0.603 -1.171
C 1.568 0.878 -1.033
Br 3.446 1.231 -1.462
C 1.258 1.391 0.359
C -0.202 1.103 0.710
H -3.104 -2.220 1.142
H -2.618 -0.143 0.216
H -2.186 -0.241 1.932
H 0.098 -0.933 1.307
H -0.390 -1.949 -0.890
H -0.840 -0.376 -1.531
H 1.495 -0.935 -2.185
H 1.934 -1.157 -0.498
H 1.016 1.447 -1.780
H 1.914 0.888 1.074
H 1.467 2.458 0.421
H -0.855 1.665 0.034
H -0.411 1.458 1.721

SMILES: OC[C@H]1CC[C@H](Br)CC1